## Proton affinities of CC(=O)n1cccn1, calculated (gas phase, 298.15 K, machine-learned potential, ±0.5 kcal/mol)

ion formed	atom	proton affinity (kcal/mol)
CC(=O)n1ccc[nH+]1	N	212.1
CC(=[OH+])n1cccn1	O	201.1